**Bond strengths, computed (isolated molecules, 298.15 K, ±0.02 eV)**

**COC(=O)C1CCN(OC)CC1**

bond,radicals formed,bond dissociation enthalpy (eV)
C-O,COC(=O)C1CCN([O])CC1 + methyl radical ([CH3]),2.364
N-O,COC(=O)C1CC[N]CC1 + methoxy radical (C[O]),2.431
C-O,methyl radical ([CH3]) + CON1CCC(C([O])=O)CC1,3.792
C-H,COC(=O)[C]1CCN(OC)CC1 + hydrogen atom ([H]),3.961
C-C,CO[C]=O + CON1CC[CH]CC1,4.024
C-H,COC(=O)C1C[CH]N(OC)CC1 + hydrogen atom ([H]),4.126
C-H,[CH2]ON1CCC(C(=O)OC)CC1 + hydrogen atom ([H]),4.186
C-H,[CH2]OC(=O)C1CCN(OC)CC1 + hydrogen atom ([H]),4.308
C-O,methoxy radical (C[O]) + CON1CCC([C]=O)CC1,4.348
C-H,COC(=O)C1[CH]CN(OC)CC1 + hydrogen atom ([H]),4.375

**COCC(=O)N=CCCO**

bond,radicals formed,bond dissociation enthalpy (eV)
C-C,[CH2]OC + O=[C]N=CCCO,3.026
C-N,COC[C]=O + [N]=CCCO,3.327
C-C,[CH2]C=NC(=O)COC + [CH2]O,3.369
C-O,methoxy radical (C[O]) + [CH2]C(=O)N=CCCO,3.384
C-H,CO[CH]C(=O)N=CCCO + hydrogen atom ([H]),3.613
C-O,methyl radical ([CH3]) + [O]CC(=O)N=CCCO,3.707
C-H,COCC(=O)N=C[CH]CO + hydrogen atom ([H]),3.834
C-H,COCC(=O)N=CC[CH]O + hydrogen atom ([H]),4.064
C-C,[CH]=NC(=O)COC + [CH2]CO,4.111
C-O,[CH2]CC=NC(=O)COC + hydroxyl radical ([OH]),4.175
C-H,[CH2]OCC(=O)N=CCCO + hydrogen atom ([H]),4.217
C-H,COCC(=O)N=[C]CCO + hydrogen atom ([H]),4.267
O-H,COCC(=O)N=CCC[O] + hydrogen atom ([H]),4.680

**O=Cc1ncc(C(F)(F)F)cn1**

bond,radicals formed,bond dissociation enthalpy (eV)
C-C,formyl radical ([CH]=O) + FC(F)(F)c1cn[c]nc1,3.945
C-H,O=[C]c1ncc(C(F)(F)F)cn1 + hydrogen atom ([H]),3.955
C-H,O=Cc1n[c]c(C(F)(F)F)cn1 + hydrogen atom ([H]),4.669
C-C,O=Cc1nc[c]cn1 + F[C](F)F,4.722
C-F,O=Cc1ncc([C](F)F)cn1 + fluorine atom ([F]),5.047